Calculated isomers of C7H10O2S (gas phase, 298.15 K, machine-learned potential, ±0.8 kJ/mol)

| isomer | ΔH relative to the lowest isomer listed (kJ/mol) |
| --- | --- |
| C=CO[C@H](/C=C/S)C(C)=O | 5 |
| C=CO[C@H](/C=C\S)C(C)=O | 0 |